**Calculated electron affinities of radicals (isolated molecules, 298.15 K, from a machine-learned potential, ±0.6 kcal/mol)**

radical	anion	electron affinity (kcal/mol)
CC(C)C1[CH]C(=O)N(c2ccccc2)CC1	CC(C)C1[CH-]C(=O)N(c2ccccc2)CC1	40.5